Reaction enthalpies from bond strengths, computed (isolated molecules, 298.15 K, bond dissociation enthalpies in kcal/mol, from a machine-learned potential, ±0.5 kcal/mol)

COCC=C=CO + hydrogen bromide (Br) → COCBr + C=C=CO; broken C-C in COCC=C=CO 72.6, Br-H in hydrogen bromide (Br) 87.2; formed C-Br in COCBr 69.3, C-H in C=C=CO 86.8; ΔH 159.8 - 156.1 = 3.7 kcal/mol